Calculated conformers of Nc1ccc(C(=O)CCC(=O)F)cc1 (gas phase, atoms numbered as in the SMILES, hydrogens last, ±0.4 kJ/mol):

| conformer | shape | energy above the lowest (kJ/mol) |
| --- | --- | --- |
| 1 | H15-N1-C2-C3 24°; C4-C5-C6-O7 2°; C5-C6-C8-C9 176°; C6-C8-C9-C10 -69°; C8-C9-C10-O11 -15° | 0.0 |
| 2 | H15-N1-C2-C3 159°; C4-C5-C6-O7 -177°; C5-C6-C8-C9 178°; C6-C8-C9-C10 -69°; C8-C9-C10-O11 -16° | 0.3 |
| 3 | H15-N1-C2-C3 24°; C4-C5-C6-O7 -180°; C5-C6-C8-C9 180°; C6-C8-C9-C10 -180°; C8-C9-C10-O11 -1° | 1.1 |
| 4 | H15-N1-C2-C3 23°; C4-C5-C6-O7 -1°; C5-C6-C8-C9 -177°; C6-C8-C9-C10 -59°; C8-C9-C10-O11 152° | 5.1 |